Bond dissociation enthalpies (computed, gas phase, 298.15 K, ±2 kJ/mol)

**C=Cc1ccc2ccc(OC)cc2n1**

bond: radicals formed | bond dissociation enthalpy (kJ/mol)
- C-C: [CH]=C + COc1ccc2cc[c]nc2c1 | 466
- C-O: C=Cc1ccc2cc[c]cc2n1 + C[O] | 432
- C-O: C=Cc1ccc2ccc([O])cc2n1 + [CH3] | 275
- C-H: [CH]=Cc1ccc2ccc(OC)cc2n1 + [H] | 463
- C-H: C=[C]c1ccc2ccc(OC)cc2n1 + [H] | 441
- C-H: C=Cc1[c]cc2ccc(OC)cc2n1 + [H] | 470
- C-H: C=Cc1c[c]c2ccc(OC)cc2n1 + [H] | 470
- C-H: C=Cc1ccc2[c]cc(OC)cc2n1 + [H] | 472
- C-H: C=Cc1ccc2c[c]c(OC)cc2n1 + [H] | 481
- C-H: [CH2]Oc1ccc2ccc(C=C)nc2c1 + [H] | 411
- C-H: C=Cc1ccc2ccc(OC)[c]c2n1 + [H] | 482

**C=Cc1ccc2ccc(OC)nc2c1**

- C-C: [CH]=C + COc1ccc2cc[c]cc2n1 | 487
- C-O: C=Cc1ccc2cc[c]nc2c1 + C[O] | 439
- C-O: C=Cc1ccc2ccc([O])nc2c1 + [CH3] | 311
- C-H: [CH]=Cc1ccc2ccc(OC)nc2c1 + [H] | 464
- C-H: C=[C]c1ccc2ccc(OC)nc2c1 + [H] | 430
- C-H: C=Cc1[c]cc2ccc(OC)nc2c1 + [H] | 471
- C-H: C=Cc1c[c]c2ccc(OC)nc2c1 + [H] | 472
- C-H: C=Cc1ccc2[c]cc(OC)nc2c1 + [H] | 472
- C-H: C=Cc1ccc2c[c]c(OC)nc2c1 + [H] | 480
- C-H: [CH2]Oc1ccc2ccc(C=C)cc2n1 + [H] | 412
- C-H: C=Cc1[c]c2nc(OC)ccc2cc1 + [H] | 481

**C=Cc1ccc2ccc(S)nc2c1**

- C-C: [CH]=C + Sc1ccc2cc[c]cc2n1 | 487
- C-S: C=Cc1ccc2cc[c]nc2c1 + [SH] | 354
- C-H: [CH]=Cc1ccc2ccc(S)nc2c1 + [H] | 464
- C-H: C=[C]c1ccc2ccc(S)nc2c1 + [H] | 430
- C-H: C=Cc1[c]cc2ccc(S)nc2c1 + [H] | 471
- C-H: C=Cc1c[c]c2ccc(S)nc2c1 + [H] | 472
- C-H: C=Cc1ccc2[c]cc(S)nc2c1 + [H] | 471
- C-H: C=Cc1ccc2c[c]c(S)nc2c1 + [H] | 476
- S-H: C=Cc1ccc2ccc([S])nc2c1 + [H] | 363
- C-H: C=Cc1[c]c2nc(S)ccc2cc1 + [H] | 482